# Computed acidities of COC(=O)CC(=C=O)c1ccccc1 (isolated molecules, 298.15 K, ±2 kJ/mol)

ion formed,atom,deprotonation enthalpy (kJ/mol)
COC(=O)[CH-]C(=C=O)c1ccccc1,C,1480